Computed enthalpies of isomers of C4H3BrF3N (gas phase, 298.15 K, ±0.4 kcal/mol)

isomer	relative enthalpy (kcal/mol)
N#C[C@@H](CBr)C(F)(F)F	0.2
N#C[C@@H](Br)CC(F)(F)F	0.0
FC(F)(F)/N=C/C=C\Br	14.8